Geometry and vibrations (calculated, isolated molecules, Å, at the energy minimum)

COC(=N)CCC(C)=O, C6H11NO2:

Vibrational wavenumbers, cm⁻¹: 30, 51, 90, 118, 140, 194, 205, 271, 322, 398, 439, 466, 579, 609, 708, 767, 829, 890, 893, 945, 969, 1034, 1063, 1091, 1137, 1187, 1189, 1213, 1226, 1245, 1353, 1382, 1403, 1417, 1461, 1474, 1479, 1486, 1490, 1490, 1510, 1715, 1776, 3034, 3044, 3058, 3076, 3085, 3115, 3137, 3138, 3165, 3169, 3524
Zero-point energy: 444 kJ/mol
Entropy at 298.15 K (vibrations below 60 cm^-1 counted as 60): 422.0 J/(mol K)
Rotational constants (GHz): 3.073, 0.879, 0.849

20
C6H11NO2
H 1.40 -0.80 1.68
O -1.82 -1.50 -0.27
H -0.40 0.96 1.14
H -2.72 1.36 -0.08
H 3.24 0.40 -1.91
H 1.87 1.50 -2.06
H 3.27 1.97 -1.05
H -3.84 -0.01 0.02
C 1.25 -0.46 -0.41
C -1.80 -0.49 0.41
C -2.97 0.45 0.47
H 0.36 -1.67 -1.52
H -3.18 0.74 1.50
C 2.65 1.14 -1.39
N 1.03 -0.91 -1.57
H -0.87 -0.27 2.29
O 2.07 0.59 -0.20
H 0.39 -1.97 0.82
C -0.59 -0.11 1.24
C 0.65 -0.92 0.89

COC(=N)CS, C3H7NOS:

Vibrational wavenumbers, cm⁻¹: 69, 153, 197, 201, 244, 327, 397, 540, 646, 765, 821, 902, 905, 1020, 1027, 1132, 1187, 1217, 1226, 1269, 1395, 1456, 1483, 1492, 1509, 1720, 2707, 3060, 3077, 3131, 3140, 3173, 3492
Zero-point energy: 270 kJ/mol
Entropy at 298.15 K (vibrations below 60 cm^-1 counted as 60): 353.6 J/(mol K)
Rotational constants (GHz): 9.213, 1.396, 1.243

13
C3H7NOS
H 2.40 -1.64 1.17
C -1.86 0.32 -1.18
C 0.76 0.06 1.35
H -2.91 0.45 -0.92
H -1.50 1.16 -1.77
H 0.19 -0.63 1.98
S 2.52 -0.33 1.43
N 0.75 -0.03 -1.15
H -1.72 -0.60 -1.75
H 1.74 -0.14 -1.00
C 0.16 0.08 -0.04
H 0.65 1.05 1.79
O -1.17 0.25 0.07